Proton affinities, calculated (gas phase, 298.15 K, ±2 kJ/mol)

CCCNc1cccc([N+](=O)[O-])c1:

{"ion_formed": "CCC[NH2+]c1cccc([N+](=O)[O-])c1", "atom": "N", "proton_affinity_kj_per_mol": 886}

CCCNc1ccccc1:

{"ion_formed": "CCC[NH2+]c1ccccc1", "atom": "N", "proton_affinity_kj_per_mol": 929}

CCNc1cccc(-c2ccccc2)c1:

{"ion_formed": "CC[NH2+]c1cccc(-c2ccccc2)c1", "atom": "N", "proton_affinity_kj_per_mol": 931}

CCNc1cccc(Br)c1:

{"ion_formed": "CC[NH2+]c1cccc(Br)c1", "atom": "N", "proton_affinity_kj_per_mol": 907}